## Computed addition of methanol to the carbonyl group with CO by substituent (isolated molecules, 298.15 K, ±2 kJ/mol)

substituent: molecule, product, reaction enthalpy (kJ/mol)
chloro: COC(=O)CC(=O)CCl, COC(=O)CC(O)(CCl)OC, -55.1
hydroxy: COC(=O)CC(=O)CO, COC(=O)CC(O)(CO)OC, -48.7
methylsulfonyloxy: COC(=O)CC(=O)COS(C)(=O)=O, COC(=O)CC(O)(COS(C)(=O)=O)OC, -48.3
cyclopropyl: COC(=O)CC(=O)CC1CC1, COC(=O)CC(O)(CC1CC1)OC, -44.9
methylthio: COC(=O)CC(=O)CSC, COC(=O)CC(O)(CSC)OC, -41.0